# Bond dissociation enthalpy by substituent (calculated, isolated molecules, 298.15 K, from a machine-learned potential, ±0.6 kcal/mol)

substituent: molecule; product; bond dissociation enthalpy (kcal/mol)
tert-butyl: C#Cc1cscc1C(C)(C)C; C#Cc1cs[c]c1C(C)(C)C + [H]; 117.1
ethyl: C#Cc1cscc1CC; C#Cc1cs[c]c1CC + [H]; 117.8
methyl: C#Cc1cscc1C; C#Cc1cs[c]c1C + [H]; 117.9
H: C#Cc1ccsc1; C#Cc1c[c]sc1 + [H]; 118.0
benzyl: C#Cc1cscc1Cc1ccccc1; C#Cc1cs[c]c1Cc1ccccc1 + [H]; 118.5
carbamoyl: C#Cc1cscc1C(N)=O; C#Cc1cs[c]c1C(N)=O + [H]; 120.1
fluoro: C#Cc1cscc1F; C#Cc1cs[c]c1F + [H]; 120.4
nitro: C#Cc1cscc1[N+](=O)[O-]; C#Cc1cs[c]c1[N+](=O)[O-] + [H]; 120.6

ethyl: CCc1ccccc1C(=O)O; CCc1c[c]ccc1C(=O)O + [H]; 112.6
mercapto: O=C(O)c1ccccc1S; O=C(O)c1cc[c]cc1S + [H]; 112.8
H: benzoic acid (O=C(O)c1ccccc1); O=C(O)c1cc[c]cc1 + [H]; 112.8
formyl: O=Cc1ccccc1C(=O)O; O=Cc1c[c]ccc1C(=O)O + [H]; 113.0
acetoxy: CC(=O)Oc1ccccc1C(=O)O; CC(=O)Oc1c[c]ccc1C(=O)O + [H]; 113.0
carboxy: O=C(O)c1ccccc1C(=O)O; O=C(O)c1c[c]ccc1C(=O)O + [H]; 113.3
methylsulfonyl: CS(=O)(=O)c1ccccc1C(=O)O; CS(=O)(=O)c1c[c]ccc1C(=O)O + [H]; 113.4
nitro: O=C(O)c1ccccc1[N+](=O)[O-]; O=C(O)c1cc[c]cc1[N+](=O)[O-] + [H]; 113.8